**Computed effects of one substituent (isolated molecules, 298.15 K, ±0.02 eV)**

Bond dissociation enthalpy

| substituent | molecule | product | bond dissociation enthalpy (eV) |
| --- | --- | --- | --- |
| phenyl | c1ccc(C2CN(c3ccccc3)CCO2)cc1 | [CH]1COC(c2ccccc2)CN1c1ccccc1 + [H] | 3.743 |
| hydroxymethyl | OCC1CN(c2ccccc2)CCO1 | OCC1CN(c2ccccc2)[CH]CO1 + [H] | 3.959 |
| tert-butyl | CC(C)(C)C1CN(c2ccccc2)CCO1 | CC(C)(C)C1CN(c2ccccc2)[CH]CO1 + [H] | 3.959 |
| methyl | CC1CN(c2ccccc2)CCO1 | CC1CN(c2ccccc2)[CH]CO1 + [H] | 3.960 |
| dimethylamino | CN(C)C1CN(c2ccccc2)CCO1 | CN(C)C1CN(c2ccccc2)[CH]CO1 + [H] | 3.962 |
| vinyl | C=CC1CN(c2ccccc2)CCO1 | C=CC1CN(c2ccccc2)[CH]CO1 + [H] | 3.963 |
| formyl | O=CC1CN(c2ccccc2)CCO1 | O=CC1CN(c2ccccc2)[CH]CO1 + [H] | 3.965 |
| chloro | ClC1CN(c2ccccc2)CCO1 | ClC1CN(c2ccccc2)[CH]CO1 + [H] | 3.970 |
| cyano | N#CC1CN(c2ccccc2)CCO1 | N#CC1CN(c2ccccc2)[CH]CO1 + [H] | 3.971 |
| acetamido | CC(=O)NC1CN(c2ccccc2)CCO1 | CC(=O)NC1CN(c2ccccc2)[CH]CO1 + [H] | 3.973 |
| methylthio | CSC1CN(c2ccccc2)CCO1 | CSC1CN(c2ccccc2)[CH]CO1 + [H] | 3.975 |
| H | c1ccc(N2CCOCC2)cc1 | [CH]1COCCN1c1ccccc1 + [H] | 4.023 |

| substituent | molecule | product | bond dissociation enthalpy (eV) |
| --- | --- | --- | --- |
| dimethylamino | CN(C)c1cc2cccc(N)c2[nH]1 | CN(C)c1cc2c[c]cc(N)c2[nH]1 + [H] | 4.853 |
| methoxy | COc1cc2cccc(N)c2[nH]1 | COc1cc2c[c]cc(N)c2[nH]1 + [H] | 4.887 |
| isopropyl | CC(C)c1cc2cccc(N)c2[nH]1 | CC(C)c1cc2c[c]cc(N)c2[nH]1 + [H] | 4.889 |
| acetoxy | CC(=O)Oc1cc2cccc(N)c2[nH]1 | CC(=O)Oc1cc2c[c]cc(N)c2[nH]1 + [H] | 4.889 |
| cyclopropyl | Nc1cccc2cc(C3CC3)[nH]c12 | Nc1c[c]cc2cc(C3CC3)[nH]c12 + [H] | 4.889 |
| methyl | Cc1cc2cccc(N)c2[nH]1 | Cc1cc2c[c]cc(N)c2[nH]1 + [H] | 4.890 |
| H | Nc1cccc2cc[nH]c12 | Nc1c[c]cc2cc[nH]c12 + [H] | 4.891 |
| fluoro | Nc1cccc2cc(F)[nH]c12 | Nc1c[c]cc2cc(F)[nH]c12 + [H] | 4.892 |
| methylthio | CSc1cc2cccc(N)c2[nH]1 | CSc1cc2c[c]cc(N)c2[nH]1 + [H] | 4.893 |
| chloro | Nc1cccc2cc(Cl)[nH]c12 | Nc1c[c]cc2cc(Cl)[nH]c12 + [H] | 4.895 |
| acetyl | CC(=O)c1cc2cccc(N)c2[nH]1 | CC(=O)c1cc2c[c]cc(N)c2[nH]1 + [H] | 4.897 |
| trifluoromethyl | Nc1cccc2cc(C(F)(F)F)[nH]c12 | Nc1c[c]cc2cc(C(F)(F)F)[nH]c12 + [H] | 4.901 |

Proton affinity

| substituent | molecule | product | proton affinity (eV) |
| --- | --- | --- | --- |
| cyano | CN(C)C(O)C(=O)OCC#N | CN(C)C(O)C(=[OH+])OCC#N | 8.428 |
| chloro | CN(C)C(O)C(=O)OCCl | CN(C)C(O)C(=[OH+])OCCl | 8.575 |
| bromo | CN(C)C(O)C(=O)OCBr | CN(C)C(O)C(=[OH+])OCBr | 8.583 |
| formyl | CN(C)C(O)C(=O)OCC=O | CN(C)C(O)C(=[OH+])OCC=O | 8.746 |
| carboxy | CN(C)C(O)C(=O)OCC(=O)O | CN(C)C(O)C(=[OH+])OCC(=O)O | 8.761 |
| H | COC(=O)C(O)N(C)C | COC(=[OH+])C(O)N(C)C | 8.801 |
| mercapto | CN(C)C(O)C(=O)OCS | CN(C)C(O)C(=[OH+])OCS | 8.858 |
| vinyl | C=CCOC(=O)C(O)N(C)C | C=CCOC(=[OH+])C(O)N(C)C | 8.895 |
| methylthio | CSCOC(=O)C(O)N(C)C | CSCOC(=[OH+])C(O)N(C)C | 8.921 |
| methoxy | COCOC(=O)C(O)N(C)C | COCOC(=[OH+])C(O)N(C)C | 8.925 |
| cyclopropyl | CN(C)C(O)C(=O)OCC1CC1 | CN(C)C(O)C(=[OH+])OCC1CC1 | 8.981 |
| tert-butyl | CN(C)C(O)C(=O)OCC(C)(C)C | CN(C)C(O)C(=[OH+])OCC(C)(C)C | 8.982 |